Electron affinities of radicals, calculated (isolated molecules, 298.15 K, ±1.8 kJ/mol)

radical              anion                 electron affinity (kJ/mol)
N#C[CH]C#CCC(N)=O    N#C[CH-]C#CCC(N)=O    230.4
N#CCC#C[CH]C(N)=O    N#CCC#C[CH-]C(N)=O    222.2
N#CCC#CCC([NH])=O    N#CCC#CCC([NH-])=O    316.3
N#C[CH]C#CCF         N#C[CH-]C#CCF         231.3
N#C[CH]C#CCO         N#C[CH-]C#CCO         221.9
N#CCC#CC[O]          N#CCC#CC[O-]          231.2
N#C[CH]C#CCc1ccccc1  N#C[CH-]C#CCc1ccccc1  196.7
[NH]C#CCCCO          [NH-]C#CCCCO          185.2
NC#CCCC[O]           NC#CCCC[O-]           183.7